Computed bond dissociation enthalpies (isolated molecules, 298.15 K, machine-learned potential, ±0.02 eV):

CC(=O)OC([SiH3])CC1CO1

bond: radicals formed | bond dissociation enthalpy (eV)
- C-C: [CH3] (methyl radical) + O=[C]OC([SiH3])CC1CO1 | 4.129
- C-O: C[C]=O (acetyl radical) + [O]C([SiH3])CC1CO1 | 3.981
- C-O: CC([O])=O + [SiH3][CH]CC1CO1 | 3.658
- C-Si: CC(=O)O[CH]CC1CO1 + [SiH3] | 3.528
- C-C: CC(=O)O[CH][SiH3] + [CH2]C1CO1 | 3.502
- C-C: [CH2]C([SiH3])OC(C)=O + [CH]1CO1 | 4.156
- C-H: [CH2]C(=O)OC([SiH3])CC1CO1 + [H] (hydrogen atom) | 4.300
- C-H: CC(=O)O[C]([SiH3])CC1CO1 + [H] (hydrogen atom) | 3.977
- Si-H: CC(=O)OC([SiH2])CC1CO1 + [H] (hydrogen atom) | 3.999
- C-H: CC(=O)OC([SiH3])[CH]C1CO1 + [H] (hydrogen atom) | 4.220
- C-H: CC(=O)OC([SiH3])C[C]1CO1 + [H] (hydrogen atom) | 4.476
- C-H: CC(=O)OC([SiH3])CC1[CH]O1 + [H] (hydrogen atom) | 4.508

CC(=O)OCC(OC(C)=O)c1ccc(F)cc1

- C-C: [CH3] (methyl radical) + CC(=O)OC(CO[C]=O)c1ccc(F)cc1 | 4.114
- C-O: C[C]=O (acetyl radical) + CC(=O)OC(C[O])c1ccc(F)cc1 | 4.356
- C-O: CC([O])=O + [CH2]C(OC(C)=O)c1ccc(F)cc1 | 3.887
- C-C: [CH2]OC(C)=O + CC(=O)O[CH]c1ccc(F)cc1 | 3.348
- C-O: CC(=O)OC[CH]c1ccc(F)cc1 + CC([O])=O | 3.421
- C-O: CC(=O)OCC([O])c1ccc(F)cc1 + C[C]=O (acetyl radical) | 4.354
- C-C: CC(=O)OCC(O[C]=O)c1ccc(F)cc1 + [CH3] (methyl radical) | 4.097
- C-C: CC(=O)O[CH]COC(C)=O + Fc1cc[c]cc1 | 4.466
- C-F: CC(=O)OCC(OC(C)=O)c1cc[c]cc1 + [F] (fluorine atom) | 5.444
- C-H: [CH2]C(=O)OCC(OC(C)=O)c1ccc(F)cc1 + [H] (hydrogen atom) | 4.275
- C-H: CC(=O)O[CH]C(OC(C)=O)c1ccc(F)cc1 + [H] (hydrogen atom) | 4.322
- C-H: CC(=O)OC[C](OC(C)=O)c1ccc(F)cc1 + [H] (hydrogen atom) | 3.858
- C-H: [CH2]C(=O)OC(COC(C)=O)c1ccc(F)cc1 + [H] (hydrogen atom) | 4.233
- C-H: CC(=O)OCC(OC(C)=O)c1[c]cc(F)cc1 + [H] (hydrogen atom) | 4.888
- C-H: CC(=O)OCC(OC(C)=O)c1c[c]c(F)cc1 + [H] (hydrogen atom) | 4.958

CC(=O)OCC(S)OC(C)=O

- C-C: [CH3] (methyl radical) + CC(=O)OC(S)CO[C]=O | 4.151
- C-O: C[C]=O (acetyl radical) + CC(=O)OC(S)C[O] | 4.341
- C-O: CC([O])=O + [CH2]C(S)OC(C)=O | 3.822
- C-C: [CH2]OC(C)=O + CC(=O)O[CH]S | 3.756
- C-S: CC(=O)O[CH]COC(C)=O + [SH] (sulfanyl radical) | 3.213
- C-O: CC(=O)OC[CH]S + CC([O])=O | 3.557
- C-O: CC(=O)OCC([O])S + C[C]=O (acetyl radical) | 4.262
- C-C: CC(=O)OCC(S)O[C]=O + [CH3] (methyl radical) | 4.120
- C-H: [CH2]C(=O)OCC(S)OC(C)=O + [H] (hydrogen atom) | 4.297
- C-H: CC(=O)O[CH]C(S)OC(C)=O + [H] (hydrogen atom) | 4.299
- C-H: CC(=O)OC[C](S)OC(C)=O + [H] (hydrogen atom) | 4.191
- S-H: CC(=O)OCC([S])OC(C)=O + [H] (hydrogen atom) | 3.822
- C-H: [CH2]C(=O)OC(S)COC(C)=O + [H] (hydrogen atom) | 4.280

CCC(CCN)OC(C)=O

- C-C: [CH3] (methyl radical) + [CH2]C(CCN)OC(C)=O | 3.916
- C-C: [CH2]C (ethyl radical) + CC(=O)O[CH]CCN | 3.883
- C-C: CC[CH]OC(C)=O + [CH2]CN | 3.928
- C-C: [CH2]C(CC)OC(C)=O + [CH2]N | 3.644
- C-N: [CH2]CC(CC)OC(C)=O + [NH2] (amino radical) | 3.753
- C-O: CC[CH]CCN + CC([O])=O | 3.959
- C-O: CCC([O])CCN + C[C]=O (acetyl radical) | 4.390
- C-C: CCC(CCN)O[C]=O + [CH3] (methyl radical) | 4.072
- C-H: [CH2]CC(CCN)OC(C)=O + [H] (hydrogen atom) | 4.401
- C-H: C[CH]C(CCN)OC(C)=O + [H] (hydrogen atom) | 4.313
- C-H: CC[C](CCN)OC(C)=O + [H] (hydrogen atom) | 4.315
- C-H: CCC([CH]CN)OC(C)=O + [H] (hydrogen atom) | 4.354
- C-H: CCC(C[CH]N)OC(C)=O + [H] (hydrogen atom) | 3.994
- N-H: CCC(CC[NH])OC(C)=O + [H] (hydrogen atom) | 4.362
- C-H: [CH2]C(=O)OC(CC)CCN + [H] (hydrogen atom) | 4.273

CCC(Cc1ccc(C(F)(F)F)cc1)OC(C)=O

- C-C: [CH3] (methyl radical) + [CH2]C(Cc1ccc(C(F)(F)F)cc1)OC(C)=O | 3.958
- C-C: [CH2]C (ethyl radical) + CC(=O)O[CH]Cc1ccc(C(F)(F)F)cc1 | 3.903
- C-C: CC[CH]OC(C)=O + [CH2]c1ccc(C(F)(F)F)cc1 | 3.401
- C-C: [CH2]C(CC)OC(C)=O + FC(F)(F)c1cc[c]cc1 | 4.564
- C-C: CCC(Cc1cc[c]cc1)OC(C)=O + F[C](F)F | 4.812
- C-F: CCC(Cc1ccc([C](F)F)cc1)OC(C)=O + [F] (fluorine atom) | 5.195
- C-O: CC[CH]Cc1ccc(C(F)(F)F)cc1 + CC([O])=O | 3.964
- C-O: CCC([O])Cc1ccc(C(F)(F)F)cc1 + C[C]=O (acetyl radical) | 4.409
- C-C: CCC(Cc1ccc(C(F)(F)F)cc1)O[C]=O + [CH3] (methyl radical) | 4.088
- C-H: [CH2]CC(Cc1ccc(C(F)(F)F)cc1)OC(C)=O + [H] (hydrogen atom) | 4.417
- C-H: C[CH]C(Cc1ccc(C(F)(F)F)cc1)OC(C)=O + [H] (hydrogen atom) | 4.345
- C-H: CC[C](Cc1ccc(C(F)(F)F)cc1)OC(C)=O + [H] (hydrogen atom) | 4.307
- C-H: CCC([CH]c1ccc(C(F)(F)F)cc1)OC(C)=O + [H] (hydrogen atom) | 3.923
- C-H: CCC(Cc1[c]cc(C(F)(F)F)cc1)OC(C)=O + [H] (hydrogen atom) | 4.910
- C-H: CCC(Cc1c[c]c(C(F)(F)F)cc1)OC(C)=O + [H] (hydrogen atom) | 4.945
- C-H: [CH2]C(=O)OC(CC)Cc1ccc(C(F)(F)F)cc1 + [H] (hydrogen atom) | 4.305

CCC(Cc1ccncc1)OC(C)=O

- C-C: [CH3] (methyl radical) + [CH2]C(Cc1ccncc1)OC(C)=O | 3.956
- C-C: [CH2]C (ethyl radical) + CC(=O)O[CH]Cc1ccncc1 | 3.901
- C-C: CC[CH]OC(C)=O + [CH2]c1ccncc1 | 3.431
- C-C: [CH2]C(CC)OC(C)=O + [c]1ccncc1 | 4.524
- C-O: CC[CH]Cc1ccncc1 + CC([O])=O | 3.958
- C-O: CCC([O])Cc1ccncc1 + C[C]=O (acetyl radical) | 4.403
- C-C: CCC(Cc1ccncc1)O[C]=O + [CH3] (methyl radical) | 4.084
- C-H: [CH2]CC(Cc1ccncc1)OC(C)=O + [H] (hydrogen atom) | 4.419
- C-H: C[CH]C(Cc1ccncc1)OC(C)=O + [H] (hydrogen atom) | 4.338
- C-H: CC[C](Cc1ccncc1)OC(C)=O + [H] (hydrogen atom) | 4.313
- C-H: CCC([CH]c1ccncc1)OC(C)=O + [H] (hydrogen atom) | 3.923
- C-H: CCC(Cc1[c]cncc1)OC(C)=O + [H] (hydrogen atom) | 4.905
- C-H: CCC(Cc1c[c]ncc1)OC(C)=O + [H] (hydrogen atom) | 4.659
- C-H: [CH2]C(=O)OC(CC)Cc1ccncc1 + [H] (hydrogen atom) | 4.269

CCCC(C)OC(C)=O

- C-C: [CH3] (methyl radical) + [CH2]CC(C)OC(C)=O | 3.889
- C-C: [CH2]C (ethyl radical) + [CH2]C(C)OC(C)=O | 3.900
- C-C: [CH2]CC + C[CH]OC(C)=O | 3.862
- C-C: CCC[CH]OC(C)=O + [CH3] (methyl radical) | 3.907
- C-O: C[CH]CCC + CC([O])=O | 3.929
- C-O: CCCC(C)[O] + C[C]=O (acetyl radical) | 4.388
- C-C: CCCC(C)O[C]=O + [CH3] (methyl radical) | 4.054
- C-H: [CH2]CCC(C)OC(C)=O + [H] (hydrogen atom) | 4.399
- C-H: C[CH]CC(C)OC(C)=O + [H] (hydrogen atom) | 4.293
- C-H: CC[CH]C(C)OC(C)=O + [H] (hydrogen atom) | 4.342
- C-H: CCC[C](C)OC(C)=O + [H] (hydrogen atom) | 4.305
- C-H: [CH2]C(CCC)OC(C)=O + [H] (hydrogen atom) | 4.462
- C-H: [CH2]C(=O)OC(C)CCC + [H] (hydrogen atom) | 4.271

CCCC(OC(C)=O)OC(C)=O

- C-C: [CH3] (methyl radical) + [CH2]CC(OC(C)=O)OC(C)=O | 3.902
- C-C: [CH2]C (ethyl radical) + [CH2]C(OC(C)=O)OC(C)=O | 3.954
- C-C: [CH2]CC + CC(=O)O[CH]OC(C)=O | 4.070
- C-O: CCC[CH]OC(C)=O + CC([O])=O | 3.964
- C-O: CCCC([O])OC(C)=O + C[C]=O (acetyl radical) | 4.209
- C-C: CCCC(O[C]=O)OC(C)=O + [CH3] (methyl radical) | 4.111
- C-H: [CH2]CCC(OC(C)=O)OC(C)=O + [H] (hydrogen atom) | 4.396
- C-H: C[CH]CC(OC(C)=O)OC(C)=O + [H] (hydrogen atom) | 4.300
- C-H: CC[CH]C(OC(C)=O)OC(C)=O + [H] (hydrogen atom) | 4.402
- C-H: CCC[C](OC(C)=O)OC(C)=O + [H] (hydrogen atom) | 4.420
- C-H: [CH2]C(=O)OC(CCC)OC(C)=O + [H] (hydrogen atom) | 4.274